Reaction energies, calculated (isolated molecules, 298.15 K, from a machine-learned potential, ±2 kJ/mol):

reaction	reaction enthalpy (kJ/mol)	Gibbs energy of reaction (kJ/mol)
COC1CCSC(S)C1 + ClCl ⇌ COC1CC(S)SC(Cl)C1 + Cl	-118	-116
COC1CCSC(S)C1 + ClCl ⇌ COC1CCSC(S)C1Cl + Cl	-115	-109
COC1CCSC1C + ClCl ⇌ COC1CCSC1CCl + Cl	-124	-122
COC1CCSC1C + OO ⇌ COC1CCS(=O)C1C + O	-218	-211
COC1CCSCC1 + OO ⇌ COC1CCS(=O)CC1 + O	-226	-219
COC1CCSCC1 + ClCl ⇌ COC1CCSC(Cl)C1 + Cl	-123	-121
COC1CCSN1 + ClCl ⇌ COC1CC(Cl)SN1 + Cl	-120	-118
COC1CCSN1 + ClCl ⇌ COC1NSCC1Cl + Cl	-127	-124
COC1CNCC1Cl + ClCl ⇌ COC1CNC(Cl)C1Cl + Cl	-135	-134
COC1CNCC1Cl + O ⇌ COC1CNCC1O + Cl	21	24
COC1CNCN1 + ClCl ⇌ COC1NCNC1Cl + Cl	-139	-139
COC1CNCN1 + ClCl ⇌ COC1CNC(Cl)N1 + Cl	-148	-148
COC1CNCNC1 + ClCl ⇌ COC1CNC(Cl)NC1 + Cl	-149	-148
COC1CNCNC1 + ClCl ⇌ ClCOC1CNCNC1 + Cl	-138	-132
COC1CNNC1 + ClCl ⇌ ClCOC1CNNC1 + Cl	-145	-143
COC1CNNC1 + ClCl ⇌ COC1CNNC1Cl + Cl	-149	-146
COC1COC1 + ClCl ⇌ ClCOC1COC1 + Cl	-135	-132
COC1COC1 + ClCl ⇌ COC1COC1Cl + Cl	-141	-137
COC1COCS1 + ClCl ⇌ COC1COC(Cl)S1 + Cl	-132	-129
COC1COCS1 + ClCl ⇌ COC1(Cl)COCS1 + Cl	-125	-122